# Conformers (calculated, isolated molecules, atoms numbered as in the SMILES, hydrogens last, machine-learned potential, ±0.4 kJ/mol)

## C=Cc1cccc(/C=C/CC(=O)OC)c1

conformer: shape | energy above the lowest (kJ/mol)
1: C1-C2-C3-C4 -6°; C6-C7-C8-C9 163°; C8-C9-C10-C11 -130°; C9-C10-C11-O12 -21°; C10-C11-O13-C14 177° | 0.00
2: C1-C2-C3-C4 -178°; C6-C7-C8-C9 -14°; C8-C9-C10-C11 -132°; C9-C10-C11-O12 -20°; C10-C11-O13-C14 177° | 0.06
3: C1-C2-C3-C4 -169°; C6-C7-C8-C9 7°; C8-C9-C10-C11 -128°; C9-C10-C11-O12 -18°; C10-C11-O13-C14 178° | 0.37
4: C1-C2-C3-C4 1°; C6-C7-C8-C9 1°; C8-C9-C10-C11 130°; C9-C10-C11-O12 25°; C10-C11-O13-C14 -177° | 0.41
5: C1-C2-C3-C4 163°; C6-C7-C8-C9 180°; C8-C9-C10-C11 -130°; C9-C10-C11-O12 -17°; C10-C11-O13-C14 178° | 0.60

## C=Cc1cccc(/C=C\CC(=O)OC)c1

1: C1-C2-C3-C4 174°; C6-C7-C8-C9 -141°; C8-C9-C10-C11 -105°; C9-C10-C11-O12 105°; C10-C11-O13-C14 177° | 0.00
2: C1-C2-C3-C4 158°; C6-C7-C8-C9 -140°; C8-C9-C10-C11 -102°; C9-C10-C11-O12 -21°; C10-C11-O13-C14 179° | 6.15
3: C1-C2-C3-C4 12°; C6-C7-C8-C9 -134°; C8-C9-C10-C11 -106°; C9-C10-C11-O12 38°; C10-C11-O13-C14 -177° | 6.49
4: C1-C2-C3-C4 5°; C6-C7-C8-C9 -38°; C8-C9-C10-C11 -146°; C9-C10-C11-O12 -14°; C10-C11-O13-C14 179° | 7.36

## NCCC(=O)O/N=C/Cl

1: H10-N1-C2-C3 -73°; N1-C2-C3-C4 66°; C2-C3-C4-O5 3°; C3-C4-O6-N7 179°; C4-O6-N7-C8 177° | 0.00
2: H10-N1-C2-C3 75°; N1-C2-C3-C4 -67°; C2-C3-C4-O5 -2°; C3-C4-O6-N7 1°; C4-O6-N7-C8 179° | 0.01
3: H10-N1-C2-C3 61°; N1-C2-C3-C4 -66°; C2-C3-C4-O5 -3°; C3-C4-O6-N7 1°; C4-O6-N7-C8 180° | 2.94
4: H10-N1-C2-C3 61°; N1-C2-C3-C4 -65°; C2-C3-C4-O5 -4°; C3-C4-O6-N7 -179°; C4-O6-N7-C8 -178° | 3.03